# Vibrations, calculated (isolated molecules, harmonic)

## COc1ccc(CN(C)C(=O)CC(=O)O)cc1, C12H15NO4

Vibrational wavenumbers, cm⁻¹: 17, 21, 39, 54, 66, 91, 94, 134, 160, 165, 230, 250, 275, 298, 337, 351, 406, 424, 437, 452, 491, 506, 527, 593, 636, 645, 657, 680, 727, 774, 823, 839, 854, 864, 895, 926, 943, 958, 974, 992, 1012, 1032, 1081, 1126, 1138, 1149, 1183, 1196, 1212, 1215, 1239, 1241, 1284, 1289, 1299, 1334, 1339, 1366, 1387, 1435, 1455, 1461, 1480, 1484, 1490, 1506, 1507, 1514, 1517, 1547, 1555, 1630, 1664, 1674, 1832, 3023, 3041, 3063, 3068, 3091, 3112, 3115, 3146, 3162, 3168, 3169, 3184, 3207, 3221, 3291
Zero-point energy: 685.1 kJ/mol
Entropy at 298.15 K (vibrations below 60 cm^-1 counted as 60): 552.9 J/(mol K)
Rotational constants (GHz): 1.019, 0.191, 0.180

## Nc1ccc(C[C@H](O)[C@H](O)S)cc1, C9H13NO2S

Vibrational wavenumbers, cm⁻¹: 32, 51, 61, 121, 148, 200, 247, 272, 286, 315, 321, 325, 358, 404, 409, 418, 464, 500, 530, 558, 612, 631, 653, 682, 736, 792, 832, 838, 859, 861, 932, 954, 973, 1001, 1035, 1057, 1076, 1098, 1112, 1143, 1183, 1199, 1230, 1240, 1285, 1305, 1320, 1337, 1352, 1362, 1386, 1388, 1440, 1472, 1492, 1560, 1633, 1658, 1676, 2692, 3002, 3057, 3061, 3109, 3162, 3169, 3180, 3186, 3566, 3668, 3802, 3834
Zero-point energy: 555.7 kJ/mol
Entropy at 298.15 K (vibrations below 60 cm^-1 counted as 60): 477.5 J/(mol K)
Rotational constants (GHz): 1.354, 0.363, 0.335

## Nc1ccc(C[C@H](O)[C@@H](O)S)cc1, C9H13NO2S

Vibrational wavenumbers, cm⁻¹: 35, 49, 52, 109, 150, 202, 254, 270, 279, 292, 321, 333, 348, 397, 407, 417, 446, 469, 518, 554, 638, 652, 670, 706, 733, 802, 832, 834, 862, 869, 928, 954, 973, 980, 1035, 1043, 1084, 1096, 1114, 1143, 1184, 1199, 1213, 1236, 1288, 1304, 1323, 1338, 1355, 1357, 1372, 1401, 1436, 1472, 1491, 1560, 1633, 1658, 1675, 2694, 3050, 3057, 3086, 3106, 3164, 3167, 3180, 3184, 3566, 3669, 3791, 3834
Zero-point energy: 555.6 kJ/mol
Entropy at 298.15 K (vibrations below 60 cm^-1 counted as 60): 479.6 J/(mol K)
Rotational constants (GHz): 1.336, 0.345, 0.326